Electron affinities of radicals, computed (gas phase, 298.15 K, ±0.02 eV)

radical	anion	electron affinity (eV)
CCCC(=O)N(C)CC[NH]	CCCC(=O)N(C)CC[NH-]	1.217
CC[CH]C(=O)N(C)CCC	CC[CH-]C(=O)N(C)CCC	1.483
CC[CH]C(=O)N(C)CN	CC[CH-]C(=O)N(C)CN	1.512
CC[CH]C(=O)N(C)CC(C)(C)C	CC[CH-]C(=O)N(C)CC(C)(C)C	1.525
CCCC(=O)N(C)C[NH]	CCCC(=O)N(C)C[NH-]	1.544
C[CH]C(=O)N(C)Cc1ccccc1	C[CH-]C(=O)N(C)Cc1ccccc1	1.560
CC[CH]C(=O)N(C)CCN	CC[CH-]C(=O)N(C)CCN	1.645
CC[CH]C(=O)N(C)CF	CC[CH-]C(=O)N(C)CF	1.735
CCCC(=O)N(C)[CH]C#N	CCCC(=O)N(C)[CH-]C#N	1.775
CC[CH]C(=O)N(C)CC(F)(F)F	CC[CH-]C(=O)N(C)CC(F)(F)F	1.777
CC[CH]C(=O)N(C)CC(C)=O	CC[CH-]C(=O)N(C)CC(C)=O	1.790
[CH2]C(=O)NCN(C)C(=O)CCC	[CH2-]C(=O)NCN(C)C(=O)CCC	1.821
CC[CH]C(=O)N(C)CNC(C)=O	CC[CH-]C(=O)N(C)CNC(C)=O	1.848
CC[CH]C(=O)N(C)CC#N	CC[CH-]C(=O)N(C)CC#N	1.954
CC[CH]C(=O)N(C)CC(N)=O	CC[CH-]C(=O)N(C)CC(N)=O	1.973
CCCC(=O)N(C)[CH]C(N)=O	CCCC(=O)N(C)[CH-]C(N)=O	1.983
CCCC(=O)N(C)[CH]C(C)=O	CCCC(=O)N(C)[CH-]C(C)=O	2.015
[CH2]C(=O)CN(C)C(=O)CCC	[CH2-]C(=O)CN(C)C(=O)CCC	2.333
CCCC(=O)N(C)C[N]C(C)=O	CCCC(=O)N(C)C[N-]C(C)=O	3.162
CCCC(=O)N(C)CC([NH])=O	CCCC(=O)N(C)CC([NH-])=O	3.288